## Geometry and vibrations (computed, gas phase, Å, at the energy minimum)

### CC(=O)[C@H](O)CC1CCC1, C8H14O2

Harmonic vibrations (cm^-1): 50, 63, 93, 109, 136, 173, 214, 313, 328, 403, 422, 464, 475, 581, 624, 649, 772, 788, 829, 880, 911, 938, 965, 976, 986, 1008, 1020, 1082, 1130, 1145, 1170, 1201, 1220, 1238, 1256, 1264, 1270, 1272, 1294, 1302, 1328, 1374, 1397, 1399, 1446, 1474, 1479, 1483, 1488, 1491, 1518, 1764, 2973, 3020, 3041, 3050, 3050, 3067, 3070, 3086, 3114, 3116, 3123, 3132, 3164, 3702
Zero-point energy: 552.4 kJ/mol
Entropy at 298.15 K (vibrations below 60 cm^-1 counted as 60): 431.9 J/(mol K)
Rotational constants (GHz): 2.943, 0.642, 0.591

24
C8H14O2
H 0.60 2.83 -2.48
C -0.09 -1.47 -0.05
C -0.63 1.38 -1.40
H -1.09 -1.28 -0.47
H -1.98 -1.45 1.94
H -0.97 0.89 -2.31
O 0.27 -3.53 1.04
H -0.18 0.30 1.18
H 1.31 0.42 -1.47
O 0.73 -2.04 -1.04
C -0.27 -2.45 1.09
C 0.64 0.84 -0.72
H -1.43 -2.91 2.81
C 1.03 2.30 -0.40
H 0.93 -2.93 -0.72
C 0.49 -0.14 0.43
H -0.52 -1.40 2.92
H 1.45 -0.33 0.90
H 0.65 2.60 0.57
H -1.46 1.43 -0.69
H -0.51 3.64 -1.37
C 0.08 2.74 -1.53
C -1.12 -2.03 2.26
H 2.08 2.57 -0.48

### CC(=O)[C@H](O)CC=O, C5H8O3

Harmonic vibrations (cm^-1): 44, 84, 149, 160, 210, 261, 327, 398, 445, 515, 556, 588, 698, 764, 827, 883, 969, 996, 1018, 1078, 1135, 1224, 1238, 1284, 1335, 1384, 1396, 1417, 1428, 1442, 1469, 1481, 1762, 1771, 2968, 3049, 3053, 3059, 3103, 3127, 3170, 3787
Zero-point energy: 335.3 kJ/mol
Entropy at 298.15 K (vibrations below 60 cm^-1 counted as 60): 383.8 J/(mol K)
Rotational constants (GHz): 2.764, 1.755, 1.582

16
C5H8O3
C 0.35 1.32 -1.74
H 1.39 -1.00 -0.37
H -0.27 1.98 -2.33
H 0.51 0.38 -2.28
H 0.16 -1.02 2.31
O -1.50 1.30 -0.24
H -1.56 -2.48 1.10
H 1.34 1.74 -1.56
H 0.80 1.15 1.32
O -0.49 -1.96 -0.52
C 0.48 0.34 0.66
H -1.28 -0.11 1.84
O 1.66 -0.27 0.19
C -0.86 -1.78 0.62
C -0.34 1.01 -0.45
C -0.39 -0.62 1.45

### CC(=O)[C@H](O)CCCl, C5H9ClO2

Harmonic vibrations (cm^-1): 51, 70, 115, 126, 187, 243, 310, 398, 414, 453, 503, 569, 638, 698, 774, 899, 958, 980, 989, 1053, 1105, 1138, 1193, 1224, 1246, 1294, 1326, 1362, 1388, 1401, 1447, 1469, 1477, 1488, 1493, 1767, 3007, 3039, 3049, 3097, 3107, 3122, 3166, 3170, 3701
Zero-point energy: 363.1 kJ/mol
Entropy at 298.15 K (vibrations below 60 cm^-1 counted as 60): 401.5 J/(mol K)
Rotational constants (GHz): 3.186, 0.863, 0.765

17
C5H9ClO2
O 1.64 -1.44 -1.38
H -1.66 2.64 0.30
H 2.53 -1.91 0.95
Cl -2.80 0.79 1.16
C 1.73 -1.17 0.98
H 0.37 1.58 -0.52
C -1.68 1.59 0.02
H 2.16 -0.20 1.25
H -2.11 1.49 -0.97
O -0.74 -0.46 -1.79
H 0.05 0.99 1.12
C 1.09 -1.07 -0.37
H -0.02 -0.86 -2.30
C -0.30 0.97 0.09
H 1.00 -1.43 1.75
C -0.30 -0.45 -0.46
H -0.97 -1.07 0.16

### CC(=O)[C@H](O)CS, C4H8O2S

Harmonic vibrations (cm^-1): 89, 103, 139, 180, 245, 287, 344, 420, 453, 506, 586, 667, 691, 764, 834, 957, 984, 1031, 1043, 1142, 1209, 1226, 1271, 1324, 1354, 1397, 1448, 1464, 1482, 1488, 1774, 2709, 2970, 3046, 3076, 3120, 3131, 3166, 3692
Zero-point energy: 309.9 kJ/mol
Entropy at 298.15 K (vibrations below 60 cm^-1 counted as 60): 375.6 J/(mol K)
Rotational constants (GHz): 2.801, 1.689, 1.397

15
C4H8O2S
H 0.77 -1.43 -0.69
O 1.69 1.08 0.65
H 0.77 0.00 2.76
S -1.82 1.26 -0.73
H 1.67 0.92 -1.31
C 0.85 0.22 0.64
C 0.21 -0.32 1.89
H -1.57 -1.01 -0.16
C -1.08 -0.38 -0.90
H -1.01 1.84 -1.63
H 0.14 -1.40 1.86
C 0.43 -0.38 -0.70
H -1.30 -0.79 -1.89
H -0.81 0.08 1.96
O 1.05 0.31 -1.74

### CC(=O)[C@H](O)C[Si](C)(C)C, C7H16O2Si

Harmonic vibrations (cm^-1): 42, 58, 90, 97, 122, 154, 166, 167, 178, 182, 194, 226, 238, 270, 320, 399, 452, 462, 565, 614, 635, 679, 694, 701, 710, 728, 765, 810, 836, 869, 879, 882, 983, 991, 1031, 1133, 1183, 1213, 1240, 1286, 1287, 1292, 1294, 1364, 1397, 1425, 1456, 1458, 1462, 1465, 1469, 1474, 1478, 1481, 1486, 1764, 2982, 3016, 3024, 3025, 3028, 3050, 3071, 3105, 3105, 3107, 3109, 3117, 3123, 3130, 3165, 3693
Zero-point energy: 575.1 kJ/mol
Entropy at 298.15 K (vibrations below 60 cm^-1 counted as 60): 498.6 J/(mol K)
Rotational constants (GHz): 1.892, 0.603, 0.548

26
C7H16O2Si
Si -1.11 0.78 0.50
H 2.14 -2.78 0.54
H -2.88 1.42 -1.10
H 2.35 0.92 -1.44
H 0.16 2.86 0.14
H -1.35 1.16 -1.93
H -0.05 -1.44 0.58
H -1.74 0.12 2.81
C -0.51 2.49 0.92
H -2.33 -0.22 -1.42
C -2.00 0.78 -1.14
H -3.11 0.84 1.96
C 2.34 -1.24 -0.90
H 1.32 -3.13 -0.97
O 3.41 -0.72 -1.15
C -2.26 0.17 1.85
H -1.34 3.18 1.03
H 3.10 -3.22 -0.88
H 0.42 -0.83 -1.71
O 1.40 0.92 -1.29
C 2.21 -2.69 -0.54
C 1.07 -0.40 -0.94
H 0.05 2.49 1.86
H 1.04 -0.21 1.21
C 0.34 -0.43 0.40
H -2.64 -0.82 1.62